Computed reaction enthalpies from bond strengths (isolated molecules, 298.15 K, bond dissociation enthalpies in kJ/mol, ±2 kJ/mol)

NCCOC(=O)C(O)CN + F → NCCOC(=O)C(O)F + CN
Broken: C-C in NCCOC(=O)C(O)CN 293.0, F-H in F 570.3
Formed: C-F in NCCOC(=O)C(O)F 429.1, C-H in CN 387.8
ΔH = 863.3 - 816.9 = 46.4 kJ/mol

CC(C)(C)CCCc1nnco1 + N → CC(C)(C)N + CCCc1nnco1
Broken: C-C in CC(C)(C)CCCc1nnco1 360.2, N-H in N 448.6
Formed: C-N in CC(C)(C)N 359.0, C-H in CCCc1nnco1 425.0
ΔH = 808.8 - 784.0 = 24.8 kJ/mol

CC(C)(Cl)CO + Cl → CC(C)(Cl)C(O)Cl + [H][H]
Broken: C-H in CC(C)(Cl)CO 399.3, Cl-H in Cl 431.1
Formed: C-Cl in CC(C)(Cl)C(O)Cl 342.8, H-H in [H][H] 435.4
ΔH = 830.4 - 778.2 = 52.2 kJ/mol

CCC=NCO + [H][H] → CCC=NC + O
Broken: C-O in CCC=NCO 356.8, H-H in [H][H] 435.4
Formed: C-H in CCC=NC 372.4, O-H in O 496.4
ΔH = 792.2 - 868.8 = -76.6 kJ/mol

CC(=O)c1cccc(Br)c1 + C → CC + O=Cc1cccc(Br)c1
Broken: C-C in CC(=O)c1cccc(Br)c1 357.5, C-H in C 438.0
Formed: C-C in CC 376.5, C-H in O=Cc1cccc(Br)c1 381.3
ΔH = 795.5 - 757.8 = 37.7 kJ/mol

C=Cc1cncc(C(C)=O)c1 + Cl → C=Cc1cncc(C(C)=O)c1Cl + [H][H]
Broken: C-H in C=Cc1cncc(C(C)=O)c1 466.4, Cl-H in Cl 431.1
Formed: C-Cl in C=Cc1cncc(C(C)=O)c1Cl 377.5, H-H in [H][H] 435.4
ΔH = 897.5 - 812.9 = 84.6 kJ/mol